**Computed geometry and vibrations (gas phase, Å, at the energy minimum)**

**CC(=O)NCNC(=O)[C@@H](N)C=O, C6H11N3O3**

23
CC(=O)NCNC(=O)[C@@H](N)C=O
H 2.846 0.902 -0.947
O -1.763 0.191 -2.325
O 3.253 2.076 2.296
C 2.120 0.483 0.918
H 0.206 1.460 -0.377
H -2.224 -2.924 -1.386
H -1.345 -2.399 -2.839
H -1.865 -1.492 0.316
N -0.204 0.879 0.338
H 3.015 2.117 0.143
H -1.946 0.559 1.401
N 2.400 1.379 -0.180
N -1.960 -0.665 -0.247
C -1.619 0.593 0.366
H -2.132 1.387 -0.165
C 2.588 1.072 2.238
C -1.933 -0.778 -1.606
O 0.280 -0.706 1.886
C 0.637 0.150 1.089
C -2.159 -2.161 -2.159
H 2.615 -0.490 0.838
H -3.082 -2.155 -2.733
H 2.271 0.523 3.135

Frequencies (harmonic, cm-1): 12, 28, 34, 62, 68, 120, 152, 173, 253, 261, 282, 327, 334, 413, 485, 492, 549, 598, 621, 646, 674, 735, 771, 826, 853, 905, 940, 1008, 1010, 1060, 1096, 1104, 1152, 1158, 1201, 1259, 1275, 1285, 1357, 1377, 1396, 1406, 1427, 1470, 1481, 1494, 1542, 1554, 1653, 1730, 1750, 1779, 3011, 3028, 3060, 3108, 3145, 3151, 3172, 3500, 3594, 3615, 3646
Zero-point energy: 489 kJ/mol
Entropy at 298.15 K (vibrations below 60 cm^-1 counted as 60): 487.1 J/(mol K)
Rotational constants (GHz): 2.106, 0.428, 0.403

**CC(=O)NCNC(=O)[C@@H](N)CN, C6H14N4O2**

26
CC(=O)NCNC(=O)[C@@H](N)CN
H 0.282 2.839 -2.469
N 1.144 -0.090 0.926
H 2.996 0.435 0.176
C -0.304 -1.999 0.530
H -0.912 3.612 -1.399
H -2.485 -3.485 -0.363
H -1.844 -0.654 -0.080
H -3.507 -2.226 -0.303
H 0.019 -3.018 0.285
H -1.565 -2.182 2.085
O 0.405 3.068 0.793
H -0.001 -2.322 2.530
N -2.627 -2.573 0.053
C 2.084 0.923 0.505
N -0.635 -1.809 1.934
C 0.701 2.730 -0.339
C 0.823 -1.086 0.076
H 0.537 0.049 1.718
H 0.649 4.377 -1.675
H -1.252 -1.717 -1.367
O 1.367 -1.237 -1.011
C -1.535 -1.675 -0.313
C 0.145 3.419 -1.559
N 1.599 1.733 -0.584
H 1.630 1.318 -1.499
H 2.286 1.570 1.350

Frequencies (harmonic, cm-1): 24, 36, 40, 62, 68, 123, 141, 193, 218, 242, 270, 322, 338, 359, 409, 438, 498, 546, 560, 626, 627, 654, 738, 759, 835, 853, 913, 918, 949, 991, 1008, 1059, 1089, 1093, 1104, 1132, 1158, 1160, 1256, 1276, 1294, 1310, 1352, 1364, 1387, 1406, 1426, 1427, 1469, 1480, 1496, 1512, 1543, 1552, 1657, 1662, 1728, 1750, 3005, 3034, 3058, 3087, 3105, 3137, 3157, 3172, 3496, 3510, 3585, 3597, 3598, 3641
Zero-point energy: 587 kJ/mol
Entropy at 298.15 K (vibrations below 60 cm^-1 counted as 60): 496.2 J/(mol K)
Rotational constants (GHz): 1.412, 0.486, 0.452

**CC(=O)NCNC(=O)C(N)N, C5H12N4O2**

23
CC(=O)NCNC(=O)C(N)N
H -0.005 3.240 -0.343
H -0.248 -3.526 -2.753
C 0.567 2.090 1.213
H 2.291 1.878 2.279
H 1.154 3.944 0.581
H -1.553 -0.832 -1.427
H 0.373 -0.392 1.620
H -2.413 -0.666 0.730
N -0.468 -0.110 1.142
C -0.160 -2.286 -1.038
N -1.195 -1.455 -0.724
C 0.075 -2.516 -2.508
N 1.734 1.335 1.635
C -1.414 -1.084 0.652
H -1.330 -1.974 1.265
H 0.135 2.529 2.121
H 2.313 1.159 0.822
H -0.461 -1.812 -3.139
H 1.142 -2.449 -2.704
N 0.846 3.069 0.180
O 0.503 -2.837 -0.177
O -1.376 1.545 -0.102
C -0.513 1.149 0.671

Frequencies (harmonic, cm-1): 28, 35, 39, 67, 81, 145, 179, 268, 274, 297, 337, 362, 408, 470, 490, 500, 545, 601, 625, 659, 705, 770, 836, 887, 893, 915, 1006, 1035, 1059, 1092, 1104, 1138, 1158, 1197, 1248, 1252, 1276, 1353, 1376, 1406, 1427, 1444, 1469, 1480, 1495, 1543, 1557, 1638, 1670, 1736, 1749, 2998, 3060, 3108, 3141, 3156, 3172, 3498, 3502, 3594, 3596, 3606, 3643
Zero-point energy: 511 kJ/mol
Entropy at 298.15 K (vibrations below 60 cm^-1 counted as 60): 468.7 J/(mol K)
Rotational constants (GHz): 1.855, 0.581, 0.559

**CC(=O)NCNC(=O)[C@@H](N)N(C)C, C7H16N4O2**

29
CC(=O)NCNC(=O)[C@@H](N)N(C)C
H 2.429 0.266 -0.882
H 0.441 -0.155 -3.871
H 1.380 0.678 3.075
C 1.451 0.740 -0.820
H -0.255 -1.528 -0.529
H 1.556 1.817 -0.982
N -0.860 -1.012 2.335
O -2.184 0.781 0.276
C -1.418 0.102 -0.393
H -1.190 -2.736 1.250
H -2.549 -1.589 1.318
H -1.300 -0.164 2.649
H -1.295 2.356 -2.655
C -1.473 -1.689 1.218
H 2.081 -0.126 -3.216
N 0.569 0.120 -1.804
H -1.589 2.349 -1.044
H 1.062 0.575 0.185
H 1.183 1.391 -3.396
O 1.128 -2.014 1.961
C 1.081 -0.243 3.577
H 0.378 0.010 4.368
H 1.966 -0.707 3.999
C 1.094 0.327 -3.144
C -0.801 0.613 -1.700
N -0.938 2.054 -1.762
C 0.477 -1.175 2.560
N -1.072 -1.160 -0.065
H -1.352 0.119 -2.507

Frequencies (harmonic, cm-1): 29, 39, 48, 66, 87, 105, 125, 170, 223, 232, 236, 267, 276, 298, 331, 378, 387, 425, 480, 503, 545, 601, 605, 627, 678, 710, 780, 832, 862, 901, 925, 997, 1040, 1061, 1072, 1082, 1100, 1116, 1130, 1156, 1194, 1198, 1218, 1244, 1278, 1310, 1349, 1389, 1403, 1404, 1425, 1439, 1468, 1471, 1477, 1486, 1494, 1500, 1512, 1527, 1541, 1549, 1652, 1740, 1751, 2980, 3012, 3014, 3052, 3078, 3090, 3110, 3121, 3124, 3127, 3170, 3171, 3506, 3586, 3612, 3633
Zero-point energy: 658 kJ/mol
Entropy at 298.15 K (vibrations below 60 cm^-1 counted as 60): 516.4 J/(mol K)
Rotational constants (GHz): 1.201, 0.506, 0.441